Enthalpies of isomers (computed, isolated molecules, 298.15 K)

C6H9NO (±0.8 kJ/mol)

isomer                   ΔH relative to the lowest isomer listed (kJ/mol)
CC(C)[C@@H]1O[C@@H]1C#N  0.0
CC(C)[C@@H]1O[C@H]1C#N   1.5

C11H15NOS (±1 kJ/mol)

isomer                       ΔH relative to the lowest isomer listed (kJ/mol)
C=C[C@@H](OC/C=C/CN)c1cccs1  0.0
C=C[C@@H](OC/C=C\CN)c1cccs1  7.2

C12H19NS (±3 kJ/mol)

isomer                              ΔH relative to the lowest isomer listed (kJ/mol)
CSc1cccc(NCC(C)(C)C)c1              27.7
CSc1ccc(C(C)C)c(N(C)C)c1            76.2
CC(C)(C)CSCc1ccc(N)cc1              0.0
CN(/C=C/C(C)(C)C)Cc1cccs1           120.6
CSCNc1cccc(C(C)(C)C)c1              33.8
C#C[C@@H]1NCCCC[C@@H]2CSCC[C@@H]21  235.9

C15H21NO (±1.1 kJ/mol)

isomer                              ΔH relative to the lowest isomer listed (kJ/mol)
C=C[C@@H](OC/C=C/N(C)C)c1ccc(C)cc1  0.0
C=C[C@@H](OC/C=C\N(C)C)c1ccc(C)cc1  18.9

C14H22 (±1 kJ/mol)

isomer                                          ΔH relative to the lowest isomer listed (kJ/mol)
C=C[C@@H]1CC[C@@H]2[C@@H]3CCCC[C@H]3C[C@@H]21   0.0
C=C[C@@H]1CC[C@@H]2[C@@H]3CCCC[C@@H]3C[C@@H]21  5.8
C=C[C@@H]1CC[C@@H]2[C@@H]3CCCC[C@H]3C[C@H]21    54.6
C=C[C@@H]1CC[C@@H]2[C@H]1C[C@@H]1CCCC[C@@H]12   1.2

C15H25F2N3OSi (±1.3 kJ/mol)

isomer                                                                 ΔH relative to the lowest isomer listed (kJ/mol)
C#CN1C[C@@H]2[C@@H](C(N)=O)[C@](C(F)F)([Si](C)(C)C)[C@@H]2[C@@]1(C)NC  19.8
C#CN1C[C@@H]2[C@@H](C(N)=O)[C@](C(F)F)([Si](C)(C)C)[C@H]2[C@]1(C)NC    86.1
C#CN1C[C@@H]2[C@@H](C(N)=O)[C@@](C(F)F)([Si](C)(C)C)[C@@H]2[C@]1(C)NC  0.0
C#CN1C[C@@H]2[C@H](C(N)=O)[C@@](C(F)F)([Si](C)(C)C)[C@H]2[C@@]1(C)NC   99.6